# Geometry and vibrations of O=S(=O)(Nc1cnccn1)c1ccc2ncoc2c1, C11H8N4O3S, computed (isolated molecules, Å, at the energy minimum)

Frequencies (harmonic, cm-1): 18, 23, 38, 87, 139, 159, 174, 244, 262, 272, 288, 333, 371, 384, 424, 436, 474, 516, 549, 563, 597, 620, 629, 643, 649, 693, 727, 773, 776, 808, 845, 846, 868, 895, 901, 920, 934, 941, 963, 980, 987, 1029, 1074, 1083, 1111, 1143, 1180, 1183, 1206, 1212, 1262, 1273, 1291, 1322, 1331, 1370, 1386, 1437, 1457, 1464, 1500, 1516, 1559, 1587, 1628, 1640, 1659, 3187, 3204, 3206, 3218, 3223, 3229, 3279, 3548
Zero-point energy: 501 kJ/mol
Entropy at 298.15 K (vibrations below 60 cm^-1 counted as 60): 505.0 J/(mol K)
Rotational constants (GHz): 0.489, 0.295, 0.226

27
O=S(=O)(Nc1cnccn1)c1ccc2ncoc2c1
N 2.0799 0.8316 1.1879
C -0.1867 2.0869 -1.0159
C 0.5929 0.9199 -1.0705
H 1.8263 1.7140 1.6160
H 0.7313 -1.1757 -1.5961
H -0.4148 -3.0513 3.4508
C -2.0122 0.8703 -1.9139
H -0.7652 -0.6681 4.1421
C 0.1201 -2.2451 2.9696
S 2.2394 0.9832 -0.4524
C 1.6431 -1.5803 1.4221
O -1.9539 -1.2862 -2.4737
C 1.4058 -0.2482 1.7855
O 2.7522 2.2970 -0.6373
N 0.5547 0.0832 2.7476
H 2.3691 -1.8261 0.6618
C -3.1626 -0.7045 -2.7103
C 0.1091 -0.2957 -1.5439
H 0.2675 2.9987 -0.6560
C -0.0787 -0.9271 3.3480
H -2.1166 2.9670 -1.4109
H -3.9180 -1.3466 -3.1279
C -1.5059 2.0775 -1.4388
C -1.2088 -0.2648 -1.9567
O 2.9200 -0.1757 -0.9219
N 0.9857 -2.5753 2.0065
N -3.2739 0.5415 -2.4119